**Computed bonds broken and formed (isolated molecules, 298.15 K, bond dissociation enthalpies in kJ/mol, ±2 kJ/mol)**

CC(=O)COC(=O)CC(N)=O + CCl -> C + CC(=O)C(Cl)OC(=O)CC(N)=O; broken H-C in CC(=O)COC(=O)CC(N)=O 386.4, C-Cl in CCl 349.7; formed H-C in C 438.0, C-Cl in CC(=O)C(Cl)OC(=O)CC(N)=O 304.9; ΔH 736.1 - 742.9 = -6.8 kJ/mol

CC(=O)COC(=O)CC1CC1 + F -> FCC1CC1 + CC(=O)COC=O; broken C-C in CC(=O)COC(=O)CC1CC1 386.2, F-H in F 570.3; formed C-F in FCC1CC1 461.6, C-H in CC(=O)COC=O 419.6; ΔH 956.5 - 881.2 = 75.3 kJ/mol

CC(=O)COC(=O)CCN + Cl -> CCl + NCCC(=O)OCC=O; broken C-C in CC(=O)COC(=O)CCN 361.0, Cl-H in Cl 431.1; formed C-Cl in CCl 349.7, C-H in NCCC(=O)OCC=O 376.8; ΔH 792.1 - 726.5 = 65.6 kJ/mol